# Conformers (computed, gas phase, atoms numbered as in the SMILES, hydrogens last, machine-learned potential, ±0.1 kcal/mol)

## N#CC/C=C\[C@H]1C[C@H]1B(O)O

conformer	shape	ΔE (kcal/mol)
1	C2-C3-C4-C5 59°; C4-C5-C6-C7 -177°; C7-C8-B9-O10 171°; C8-B9-O10-H20 -9°; C8-B9-O11-H21 177°; hydrogen bond O10-H···N1 2.17 Å	0.00
2	C2-C3-C4-C5 123°; C4-C5-C6-C7 148°; C7-C8-B9-O10 -160°; C8-B9-O10-H20 -2°; C8-B9-O11-H21 180°	2.33
3	C2-C3-C4-C5 114°; C4-C5-C6-C7 -129°; C7-C8-B9-O10 -166°; C8-B9-O10-H20 -173°; C8-B9-O11-H21 169°	3.55
4	C2-C3-C4-C5 -74°; C4-C5-C6-C7 -148°; C7-C8-B9-O10 -119°; C8-B9-O10-H20 1°; C8-B9-O11-H21 8°	5.80
5	C2-C3-C4-C5 -116°; C4-C5-C6-C7 53°; C7-C8-B9-O10 28°; C8-B9-O10-H20 -179°; C8-B9-O11-H21 178°	6.65

## NCc1cncc(S[C@H]2CCCC[C@H]3SCCC[C@@H]32)c1

conformer	shape	ΔE (kcal/mol)
1	H21-N1-C2-C3 -69°; N1-C2-C3-C4 147°; C6-C7-S8-C9 178°; C7-S8-C9-C10 162°; C13 on C14 equatorial; C9 on C19 equatorial	0.00
2	H21-N1-C2-C3 -66°; N1-C2-C3-C4 -47°; C6-C7-S8-C9 -78°; C7-S8-C9-C10 164°; C13 on C14 equatorial; C9 on C19 equatorial	0.08
3	H21-N1-C2-C3 -175°; N1-C2-C3-C4 46°; C6-C7-S8-C9 69°; C7-S8-C9-C10 56°; C13 on C14 equatorial; C9 on C19 equatorial	0.57
4	H21-N1-C2-C3 -65°; N1-C2-C3-C4 -54°; C6-C7-S8-C9 -114°; C7-S8-C9-C10 57°; C13 on C14 equatorial; C9 on C19 equatorial	0.61